Isomers of C8H12Si, computed (isolated molecules, 298.15 K, ±0.008 eV)

isomer,relative enthalpy (eV)
CC#C[C@@H]1C[C@@H]1/C=C/[SiH3],0.000
CC#C[C@@H]1C[C@H]1/C=C/[SiH3],0.044
CC#C[C@@H]1C[C@@H]1/C=C\[SiH3],0.127
CC#C[C@@H]1C[C@H]1/C=C\[SiH3],0.130